Computed reaction enthalpies from bond strengths (isolated molecules, 298.15 K, bond dissociation enthalpies in kJ/mol, from a machine-learned potential, ±2 kJ/mol)

C#CCNC(=O)CO + C → C#CCC + NC(=O)CO: ΔH -17 kJ/mol
  broken: C-N in C#CCNC(=O)CO 348, C-H in C 438
  formed: C-C in C#CCC 330, N-H in NC(=O)CO 473

N#CC(CN)CN + O → NCO + N#CCCN: ΔH 35 kJ/mol
  broken: C-C in N#CC(CN)CN 317, O-H in O 496
  formed: C-O in NCO 387, C-H in N#CCCN 391

COCC(=O)CC(N)=O + [H][H] → C + NC(=O)CC(=O)CO: ΔH -107 kJ/mol
  broken: C-O in COCC(=O)CC(N)=O 351, H-H in [H][H] 435
  formed: C-H in C 438, O-H in NC(=O)CC(=O)CO 455